Bond dissociation enthalpy by substituent (calculated, isolated molecules, 298.15 K, from a machine-learned potential, ±1.9 kJ/mol)

substituent,molecule,product,bond dissociation enthalpy (kJ/mol)
ethyl,CCc1cc(N)on1,CCc1[c]c(N)on1 + [H],507.8
amino,Nc1cc(N)on1,Nc1[c]c(N)on1 + [H],508.8
methoxy,COc1cc(N)on1,COc1[c]c(N)on1 + [H],513.4
trifluoromethyl,Nc1cc(C(F)(F)F)no1,Nc1[c]c(C(F)(F)F)no1 + [H],515.6
methylsulfonyl,CS(=O)(=O)c1cc(N)on1,CS(=O)(=O)c1[c]c(N)on1 + [H],518.0

substituent,molecule,product,bond dissociation enthalpy (kJ/mol)
dimethylamino,CN(C)CNS(=O)(=O)CC(F)(F)F,CN(C)CNS(=O)(=O)[CH]C(F)(F)F + [H],432.0
isopropyl,CC(C)CNS(=O)(=O)CC(F)(F)F,CC(C)CNS(=O)(=O)[CH]C(F)(F)F + [H],432.9
vinyl,C=CCNS(=O)(=O)CC(F)(F)F,C=CCNS(=O)(=O)[CH]C(F)(F)F + [H],433.2
trifluoromethyl,O=S(=O)(CC(F)(F)F)NCC(F)(F)F,O=S(=O)([CH]C(F)(F)F)NCC(F)(F)F + [H],433.3
chloro,O=S(=O)(CC(F)(F)F)NCCl,O=S(=O)([CH]C(F)(F)F)NCCl + [H],434.3

substituent,molecule,product,bond dissociation enthalpy (kJ/mol)
dimethylphosphino,CP(C)NC(=S)NCO,CP(C)[N]C(=S)NCO + [H],369.0
chloro,OCNC(=S)NCl,OCNC(=S)[N]Cl + [H],376.3
4-nitrophenyl,O=[N+]([O-])c1ccc(NC(=S)NCO)cc1,O=[N+]([O-])c1ccc([N]C(=S)NCO)cc1 + [H],382.2
methylsulfinyl,CS(=O)NC(=S)NCO,CS(=O)[N]C(=S)NCO + [H],386.0
H,NC(=S)NCO,[NH]C(=S)NCO + [H],405.2